Computed geometry and vibrations (gas phase, Å, at the energy minimum)

CC(=O)C[SiH2]OCCc1ccccc1, C11H16O2Si:

Frequencies (harmonic, cm-1): 35, 48, 54, 64, 70, 96, 138, 154, 161, 225, 244, 290, 350, 384, 412, 427, 490, 505, 538, 573, 604, 628, 681, 711, 735, 755, 771, 783, 802, 848, 863, 906, 914, 950, 967, 985, 986, 990, 1007, 1019, 1034, 1051, 1053, 1112, 1134, 1159, 1170, 1174, 1201, 1228, 1237, 1263, 1293, 1330, 1356, 1388, 1395, 1420, 1438, 1472, 1477, 1484, 1491, 1521, 1534, 1632, 1654, 1759, 2229, 2264, 3019, 3035, 3039, 3046, 3078, 3094, 3110, 3114, 3162, 3170, 3173, 3187, 3195, 3208
Zero-point energy: 154.0 kcal/mol
Entropy at 298.15 K (vibrations below 60 cm^-1 counted as 60): 517.4 J/(mol K)
Rotational constants (GHz): 0.768, 0.502, 0.397

30
C11H16O2Si
C 2.605 -1.254 0.037
C 2.439 -0.703 1.431
O 3.225 -0.958 2.318
C 1.224 0.148 1.677
Si -0.271 -0.884 2.128
O -0.782 -1.780 0.853
C -2.030 -1.628 0.200
C -1.845 -1.069 -1.202
C -1.156 0.270 -1.210
C 0.045 0.449 -1.892
C 0.701 1.676 -1.878
C 0.162 2.746 -1.174
C -1.040 2.583 -0.493
C -1.694 1.356 -0.515
H 3.445 -1.941 0.011
H 2.772 -0.432 -0.660
H 1.688 -1.755 -0.273
H 0.969 0.748 0.801
H 1.423 0.802 2.528
H -1.374 0.007 2.550
H 0.100 -1.794 3.225
H -2.504 -2.609 0.146
H -2.683 -0.973 0.784
H -1.265 -1.779 -1.792
H -2.832 -0.990 -1.665
H 0.474 -0.384 -2.434
H 1.633 1.795 -2.414
H 0.672 3.699 -1.157
H -1.469 3.410 0.055
H -2.631 1.244 0.016

CC(=O)C[SiH2]OCN(C)C, C6H15NO2Si:

Frequencies (harmonic, cm-1): 28, 46, 60, 91, 104, 124, 141, 165, 202, 234, 255, 315, 379, 397, 445, 502, 518, 533, 603, 684, 742, 801, 818, 848, 866, 930, 960, 984, 1024, 1031, 1053, 1078, 1109, 1124, 1125, 1165, 1194, 1244, 1267, 1352, 1379, 1397, 1428, 1444, 1446, 1471, 1474, 1487, 1488, 1501, 1514, 1519, 1530, 1757, 2229, 2264, 2990, 2994, 3038, 3041, 3046, 3082, 3084, 3102, 3111, 3115, 3122, 3135, 3164
Zero-point energy: 131.4 kcal/mol
Entropy at 298.15 K (vibrations below 60 cm^-1 counted as 60): 481.2 J/(mol K)
Rotational constants (GHz): 1.718, 0.696, 0.561

25
C6H15NO2Si
C 1.087 -2.987 -1.183
C 0.838 -2.184 0.068
O 1.689 -1.460 0.542
C -0.526 -2.293 0.683
Si -1.711 -1.027 -0.056
O -1.033 0.448 -0.129
C -0.451 1.134 1.007
N 0.274 2.284 0.616
C -0.556 3.294 -0.016
C 1.445 1.968 -0.188
H 2.013 -2.669 -1.651
H 0.254 -2.880 -1.879
H 1.155 -4.043 -0.919
H -0.964 -3.280 0.520
H -0.451 -2.107 1.754
H -2.047 -1.401 -1.441
H -2.932 -1.044 0.780
H 0.227 0.447 1.515
H -1.265 1.432 1.670
H 0.027 4.206 -0.140
H -0.925 2.980 -0.999
H -1.410 3.516 0.622
H 2.055 2.864 -0.293
H 1.177 1.609 -1.189
H 2.030 1.196 0.307

CC(=O)C[SiH2]OCO, C4H10O3Si:

Frequencies (harmonic, cm-1): 50, 100, 124, 136, 147, 156, 190, 278, 387, 517, 524, 575, 610, 673, 753, 773, 785, 822, 849, 926, 967, 981, 1032, 1087, 1105, 1130, 1146, 1160, 1279, 1288, 1400, 1440, 1454, 1471, 1482, 1487, 1545, 1737, 2257, 2266, 3042, 3058, 3060, 3112, 3115, 3134, 3166, 3612
Zero-point energy: 89.2 kcal/mol
Entropy at 298.15 K (vibrations below 60 cm^-1 counted as 60): 409.3 J/(mol K)
Rotational constants (GHz): 2.403, 1.352, 1.073

18
C4H10O3Si
C -1.113 -2.180 0.690
C -1.126 -0.790 0.119
O -1.408 -0.591 -1.051
C -0.735 0.329 1.032
Si 1.112 0.708 0.876
O 1.677 0.421 -0.630
C 1.279 1.183 -1.756
O 0.019 1.747 -1.589
H -1.263 -2.911 -0.097
H -0.166 -2.362 1.201
H -1.904 -2.270 1.435
H -0.942 0.078 2.073
H -1.275 1.232 0.753
H 1.857 -0.231 1.732
H 1.330 2.094 1.328
H 1.314 0.509 -2.611
H 1.977 2.007 -1.891
H -0.634 1.027 -1.616

CC(=O)C[SiH2]OCc1ccco1, C8H12O3Si:

Frequencies (harmonic, cm-1): 36, 44, 59, 74, 75, 138, 151, 153, 212, 260, 318, 381, 426, 505, 540, 602, 611, 643, 682, 739, 758, 767, 782, 800, 835, 850, 887, 900, 908, 936, 961, 981, 994, 1031, 1036, 1109, 1112, 1132, 1167, 1184, 1248, 1260, 1264, 1310, 1396, 1400, 1427, 1443, 1472, 1486, 1502, 1543, 1640, 1760, 2228, 2291, 3041, 3044, 3047, 3109, 3110, 3114, 3164, 3258, 3269, 3290
Zero-point energy: 117.1 kcal/mol
Entropy at 298.15 K (vibrations below 60 cm^-1 counted as 60): 481.3 J/(mol K)
Rotational constants (GHz): 1.186, 0.621, 0.505

24
C8H12O3Si
C -0.447 2.601 -0.011
C -1.329 1.934 -1.033
O -1.913 2.566 -1.888
C -1.426 0.433 -0.968
Si -0.147 -0.394 -2.061
O 1.388 -0.191 -1.505
C 1.972 -1.048 -0.531
C 1.153 -1.156 0.701
C 0.347 -2.133 1.193
C -0.255 -1.601 2.378
C 0.231 -0.343 2.509
O 1.093 -0.053 1.499
H -0.358 3.660 -0.234
H 0.535 2.126 0.005
H -0.882 2.467 0.981
H -2.402 0.133 -1.355
H -1.313 0.064 0.054
H -0.180 0.219 -3.396
H -0.455 -1.840 -2.130
H 2.953 -0.635 -0.300
H 2.104 -2.050 -0.942
H 0.199 -3.106 0.760
H -0.950 -2.087 3.039
H 0.080 0.434 3.236